Calculated proton affinities of Sc1cc[nH]n1 (gas phase, 298.15 K, ±1.8 kJ/mol):

ion formed	atom	proton affinity (kJ/mol)
Sc1cc[nH][nH+]1	N	891
[SH2+]c1cc[nH]n1	S	787